## Bonds broken and formed (computed, gas phase, 298.15 K, bond dissociation enthalpies in kcal/mol, ±0.6 kcal/mol)

C=NC(=O)Cc1ccc(F)cc1 + Cl → O=C(Cl)Cc1ccc(F)cc1 + C=N: ΔH 5.5 kcal/mol
  broken: C-N in C=NC(=O)Cc1ccc(F)cc1 74.5, Cl-H in Cl 103.0
  formed: C-Cl in O=C(Cl)Cc1ccc(F)cc1 84.2, N-H in C=N 87.8